**Calculated conformers of N#CCCC(=O)/N=C/C1CCC1 (gas phase, atoms numbered as in the SMILES, hydrogens last, machine-learned potential, ±0.1 kcal/mol)**

conformer	shape	energy above the lowest (kcal/mol)
1	C2-C3-C4-C5 -179°; C3-C4-C5-O6 -2°; C4-C5-N7-C8 -134°; N7-C8-C9-C10 129°	0.00
2	C2-C3-C4-C5 179°; C3-C4-C5-O6 3°; C4-C5-N7-C8 131°; N7-C8-C9-C10 103°	0.04
3	C2-C3-C4-C5 70°; C3-C4-C5-O6 16°; C4-C5-N7-C8 135°; N7-C8-C9-C10 129°	0.20
4	C2-C3-C4-C5 70°; C3-C4-C5-O6 17°; C4-C5-N7-C8 135°; N7-C8-C9-C10 1°	0.26
5	C2-C3-C4-C5 71°; C3-C4-C5-O6 20°; C4-C5-N7-C8 137°; N7-C8-C9-C10 4°	0.27